Geometry (calculated, gas phase, Å, at the energy minimum)

**CC(=O)C[C@H](C)C(=O)O, C6H10O3**

Rotational constants (GHz): 2.529, 1.131, 0.973

19
CC(=O)C[C@H](C)C(=O)O
C -1.510 -0.444 -0.581
C -1.513 1.479 0.984
H 3.134 -0.821 0.712
C 0.619 0.235 0.465
H -0.533 1.383 -0.931
H -2.463 1.823 0.583
O 1.274 -0.221 -1.779
C -0.707 0.729 -0.077
H -0.952 2.345 1.332
O -2.516 -0.057 -1.387
H 1.186 1.073 0.881
H -2.981 -0.862 -1.647
H 3.282 -1.512 -0.930
H 2.166 -2.217 0.260
C 2.600 -1.289 -0.115
O -1.321 -1.597 -0.287
C 1.482 -0.409 -0.601
H 0.464 -0.476 1.277
H -1.711 0.836 1.842

**CC(=O)C[C@H](CBr)C(=O)O, C6H9BrO3**

Rotational constants (GHz): 1.030, 0.675, 0.492

19
CC(=O)C[C@H](CBr)C(=O)O
H 0.713 3.605 1.594
C 0.540 0.759 0.161
H -1.179 -0.474 0.595
O 0.873 -1.355 -1.605
H -0.981 -2.942 -2.227
C -0.256 -1.229 -1.180
H 1.134 1.008 -0.725
C 0.073 2.074 0.744
C -0.645 -0.083 -0.273
H 2.344 0.660 1.357
H -1.726 -2.675 -0.631
O 1.096 2.786 1.254
C 1.501 0.035 1.091
H -2.193 -1.657 -1.981
H 1.839 -0.892 0.646
H -1.369 0.538 -0.804
C -1.355 -2.193 -1.536
O -1.060 2.476 0.739
Br 0.652 -0.443 2.780